**Geometry, computed (isolated molecules, Å, at the energy minimum)**

27
C8H15NOS2
H 0.1209 2.5223 0.7662
H 1.9392 -0.6808 1.9844
C -1.2142 -1.0846 -2.2772
H -0.3719 -2.5564 -0.9582
N 0.9994 -0.3038 2.0316
C 1.1510 2.1577 0.6464
C 1.1466 0.8581 -0.1513
H -1.9943 -2.9201 -1.4717
H -1.9070 -0.2522 -2.1539
H 0.0057 1.3233 2.8028
H -1.4500 -1.5671 -3.2249
O 1.7483 1.9736 1.9178
C 1.0384 0.9899 2.6579
C 0.4545 -0.2294 0.6778
H 1.7275 2.9271 0.1353
S 0.4479 -0.4077 -2.5770
C -1.9427 -1.5743 0.1620
S -1.3487 0.0412 0.7184
C -1.3465 -2.1040 -1.1418
C 0.5485 1.0724 -1.5340
H -1.8061 -2.3040 0.9594
H -0.4471 1.5091 -1.4687
H 1.1798 1.7632 -2.0949
H 1.5384 0.9147 3.6185
H 2.1877 0.5396 -0.2673
H 0.6103 -1.1921 0.1980
H -3.0155 -1.4157 0.0443
SMILES: C1CSC[C@H]2COCN[C@H]2SC1

35
C13H17F3N2
H 1.3592 2.3713 1.4473
F -0.2885 -2.7534 5.4212
H -1.2409 -0.5835 -0.8003
H 0.7322 2.1356 -2.8465
H -0.4855 0.3062 -5.0417
C 0.2007 -0.7631 1.4099
H -0.2511 1.9131 3.4265
C 0.5931 1.8303 -0.3837
C -0.7289 -1.4347 3.5220
C -1.4276 0.4883 -0.8811
C -0.7170 -0.1078 3.9465
C 0.0143 1.3160 -2.6827
H 0.8514 -0.8473 -5.0672
C -1.1977 -2.4960 4.4667
H 0.5939 -1.0284 0.4384
H -0.9064 1.5534 -3.2218
H -2.2051 0.6401 -1.6298
H 2.5762 0.5235 -3.0148
C 0.1964 0.5798 1.8040
C 0.5204 0.1114 -4.6730
H -1.7830 0.8519 0.0804
H 1.8205 -0.2834 -1.6276
N 0.5106 0.0597 -3.2223
H 2.1643 -1.2029 -3.0967
C -0.2543 0.8828 3.0969
C 1.8382 -0.2375 -2.7143
C -0.2622 -1.7628 2.2559
F -1.4475 -3.6545 3.8479
H 1.2105 2.5959 -0.8405
N -0.2631 1.2444 -1.2782
H -1.0748 0.1454 4.9346
H 1.1916 0.8924 -5.0629
H -0.2516 -2.7940 1.9350
C 0.7325 1.6433 0.9488
F -2.3211 -2.1353 5.1030
SMILES: CN(C)CN(C)/C=C\c1ccc(C(F)(F)F)cc1

22
C7H11NO2S
H 0.2950 3.2345 2.7030
O 0.9906 0.0801 -0.9028
C 1.1441 3.2082 2.0356
H -2.8879 -1.9778 -0.2361
C -0.2143 1.5503 0.5927
N -0.9836 -1.6360 -0.9884
H 1.6178 1.1070 2.5879
C 0.0188 0.3223 -0.2540
C 1.0500 2.3238 0.8270
S -2.3126 -3.7922 -1.7094
H -0.6165 -3.0600 -3.2416
C -0.7500 -3.9192 -2.5915
H 3.0061 2.0027 1.8255
C 1.9395 1.9310 1.9674
H -0.8104 -4.8327 -3.1765
O -1.0924 -0.4738 -0.1763
H -0.9639 2.1581 0.0800
H 0.0747 -3.9730 -1.8875
H 1.6761 4.1420 1.9426
H 1.5480 2.6650 -0.0685
H -0.6630 1.2424 1.5383
C -2.0661 -2.3029 -0.8674
SMILES: CS/C=N/OC(=O)CC1CC1